Isomers (computed, isolated molecules, 298.15 K)

**C12H10F4 (±1.1 kJ/mol)**

isomer,relative enthalpy (kJ/mol)
F[C@H]1C[C@@H]1/C=C\c1ccc(C(F)(F)F)cc1,4
F[C@H]1C[C@H]1/C=C/c1ccc(C(F)(F)F)cc1,6
F[C@H]1C[C@H]1/C=C\c1ccc(C(F)(F)F)cc1,6
F[C@H]1C[C@@H]1/C=C/c1ccc(C(F)(F)F)cc1,0

**C17H25NO2S (±4 kJ/mol)**

isomer,relative enthalpy (kJ/mol)
O=S(=O)(c1ccc2c(c1)CCCCCC2)[C@H]1CCCCN1,64
Cc1cccc(O)c1[C@H](O)[C@@]1(CN)CC[C@H]2CSC[C@H]2C1,0
O=S(=O)(c1ccccc1)[C@]12CCCCCC[C@@H]1CNCC2,104

**C7H12O2S (±0.8 kJ/mol)**

isomer,relative enthalpy (kJ/mol)
C=C[C@H](S)OC/C=C/OC,0
C=C[C@H](S)OC/C=C\OC,8

**C14H18N2O2S (±3 kJ/mol)**

isomer,relative enthalpy (kJ/mol)
O=[N+]([O-])c1ccc(C[C@H]2CC[C@@H]3CCS[C@H]3C2)nc1,215
O[C@H]1CO[C@H](/N=C/[C@H]2NCCc3ccccc32)SC1,95
O=C(C[C@H]1N[C@H](O)CCS1)[C@@H]1CCc2cnccc21,0
CCO[C@]1(NO)CCCS[C@@H]1C#Cc1cccnc1,321
CC(C)(C)Cc1cc(S(C)(=O)=O)c2nnccc2c1,91
CS(=O)(=O)c1ccn(CN)c1CCc1ccccc1,25
C#Cc1cccc(NS(=O)(=O)[C@H]2CCCNCC2)c1,195
O/N=C/CS[C@H]1CCCc2ncc3c(c21)OCCC3,129

**C7H11F2N (±1.9 kJ/mol)**

isomer,relative enthalpy (kJ/mol)
FC(F)[C@H]1C[C@@H]2CC[C@@H]2N1,66
C#CCC[C@H](CN)C(F)F,162
CC(C)C[C@H](C#N)C(F)F,0
C=C(C)/C(CC(F)F)=N/C,82
C/N=C(\CC(F)F)C1CC1,123

**C7H6ClN5O2 (±1 kJ/mol)**

isomer,relative enthalpy (kJ/mol)
NNc1c(/C(Cl)=N/O)cnc2ncoc12,0
NNc1c(/C(Cl)=N\O)cnc2ncoc12,20

**C7H10BrF3O2S (±1 kJ/mol)**

isomer,relative enthalpy (kJ/mol)
O[C@H](Br)[C@@H]1CSCC[C@@H]1OC(F)(F)F,0
O[C@H](Br)[C@H]1CSCC[C@@H]1OC(F)(F)F,1
O[C@H](Br)[C@@H]1CSCC[C@H]1OC(F)(F)F,1
O[C@H](Br)[C@H]1CSCC[C@H]1OC(F)(F)F,1

**C10H16O3 (±1 kJ/mol)**

isomer,relative enthalpy (kJ/mol)
C[C@H]1CO[C@H](C(=O)OC2CCC2)C1,0
C[C@H]1CO[C@@H](C(=O)OC2CCC2)C1,1